## Conformers (computed, isolated molecules, atoms numbered as in the SMILES, hydrogens last, from a machine-learned potential, ±0.4 kJ/mol)

### O[C@H]1C[C@H]2CCC[C@]2(/C=N/c2nnno2)C1

{"conformer": "1", "shape": "H17-O1-C2-C3 -70°; C7-C8-C9-N10 -155°; C9-N10-C11-N12 29°; hydrogen bond O1-H···N10 2.15 Å", "delta_e_kj_per_mol": 0.00}
{"conformer": "2", "shape": "H17-O1-C2-C3 -71°; C7-C8-C9-N10 -152°; C9-N10-C11-N12 2°; hydrogen bond O1-H···N10 2.15 Å", "delta_e_kj_per_mol": 0.87}
{"conformer": "3", "shape": "H17-O1-C2-C3 63°; C7-C8-C9-N10 0°; C9-N10-C11-N12 -41°", "delta_e_kj_per_mol": 4.95}
{"conformer": "4", "shape": "H17-O1-C2-C3 54°; C7-C8-C9-N10 95°; C9-N10-C11-N12 37°", "delta_e_kj_per_mol": 12.00}

### O=C(O)N(F)Br

{"conformer": "1", "shape": "O1-C2-O3-H7 1°; O1-C2-N4-F5 -13°", "delta_e_kj_per_mol": 0.00}
{"conformer": "2", "shape": "O1-C2-O3-H7 1°; O1-C2-N4-F5 160°", "delta_e_kj_per_mol": 0.34}
{"conformer": "3", "shape": "O1-C2-O3-H7 177°; O1-C2-N4-F5 -164°", "delta_e_kj_per_mol": 1.22}
{"conformer": "4", "shape": "O1-C2-O3-H7 -177°; O1-C2-N4-F5 -5°", "delta_e_kj_per_mol": 10.73}

### Cc1cccc(C(=O)OCCO)c1

{"conformer": "1", "shape": "C5-C6-C7-O8 -179°; C6-C7-O9-C10 -175°; C7-O9-C10-C11 -74°; O9-C10-C11-O12 93°; C10-C11-O12-H24 -43°; hydrogen bond O12-H···O8 1.91 Å", "delta_e_kj_per_mol": 0.00}
{"conformer": "2", "shape": "C5-C6-C7-O8 0°; C6-C7-O9-C10 -176°; C7-O9-C10-C11 -73°; O9-C10-C11-O12 93°; C10-C11-O12-H24 -44°; hydrogen bond O12-H···O8 1.91 Å", "delta_e_kj_per_mol": 0.33}
{"conformer": "3", "shape": "C5-C6-C7-O8 178°; C6-C7-O9-C10 -179°; C7-O9-C10-C11 177°; O9-C10-C11-O12 -63°; C10-C11-O12-H24 55°", "delta_e_kj_per_mol": 1.95}
{"conformer": "4", "shape": "C5-C6-C7-O8 2°; C6-C7-O9-C10 -180°; C7-O9-C10-C11 179°; O9-C10-C11-O12 63°; C10-C11-O12-H24 -55°", "delta_e_kj_per_mol": 2.29}
{"conformer": "5", "shape": "C5-C6-C7-O8 179°; C6-C7-O9-C10 -180°; C7-O9-C10-C11 88°; O9-C10-C11-O12 62°; C10-C11-O12-H24 -60°", "delta_e_kj_per_mol": 2.55}

### COc1ccc(CC(=O)OCC(=O)O)cc1

{"conformer": "1", "shape": "C1-O2-C3-C4 180°; C5-C6-C7-C8 -99°; C6-C7-C8-O9 -95°; C7-C8-O10-C11 -180°; C8-O10-C11-C12 -75°", "delta_e_kj_per_mol": 0.00}
{"conformer": "2", "shape": "C1-O2-C3-C4 0°; C5-C6-C7-C8 -100°; C6-C7-C8-O9 -97°; C7-C8-O10-C11 -179°; C8-O10-C11-C12 -75°", "delta_e_kj_per_mol": 0.11}
{"conformer": "3", "shape": "C1-O2-C3-C4 -180°; C5-C6-C7-C8 -101°; C6-C7-C8-O9 -3°; C7-C8-O10-C11 174°; C8-O10-C11-C12 -72°", "delta_e_kj_per_mol": 1.47}
{"conformer": "4", "shape": "C1-O2-C3-C4 178°; C5-C6-C7-C8 -111°; C6-C7-C8-O9 -101°; C7-C8-O10-C11 -173°; C8-O10-C11-C12 72°", "delta_e_kj_per_mol": 1.55}
{"conformer": "5", "shape": "C1-O2-C3-C4 0°; C5-C6-C7-C8 -94°; C6-C7-C8-O9 2°; C7-C8-O10-C11 175°; C8-O10-C11-C12 -73°", "delta_e_kj_per_mol": 1.87}

### C[C@H](c1ccc2nnncc2n1)[C@H]1N[C@H]2CCSCN[C@@H]2CCO1

{"conformer": "1", "shape": "C1-C2-C3-C4 151°; C1-C2-C13-N14 74°", "delta_e_kj_per_mol": 0.00}
{"conformer": "2", "shape": "C1-C2-C3-C4 125°; C1-C2-C13-N14 -179°", "delta_e_kj_per_mol": 4.52}
{"conformer": "3", "shape": "C1-C2-C3-C4 -55°; C1-C2-C13-N14 174°", "delta_e_kj_per_mol": 6.45}
{"conformer": "4", "shape": "C1-C2-C3-C4 150°; C1-C2-C13-N14 71°", "delta_e_kj_per_mol": 10.76}
{"conformer": "5", "shape": "C1-C2-C3-C4 -39°; C1-C2-C13-N14 -166°", "delta_e_kj_per_mol": 11.79}

### C[Si](C)(C)CC(=O)C(=O)O

{"conformer": "1", "shape": "C1-Si2-C5-C6 -169°; Si2-C5-C6-O7 -87°; C5-C6-C8-O9 3°; C6-C8-O10-H22 -1°; hydrogen bond O10-H···O7 1.97 Å", "delta_e_kj_per_mol": 0.00}
{"conformer": "2", "shape": "C1-Si2-C5-C6 -51°; Si2-C5-C6-O7 -87°; C5-C6-C8-O9 8°; C6-C8-O10-H22 -180°", "delta_e_kj_per_mol": 15.21}
{"conformer": "3", "shape": "C1-Si2-C5-C6 -61°; Si2-C5-C6-O7 0°; C5-C6-C8-O9 0°; C6-C8-O10-H22 0°; hydrogen bond O10-H···O7 2.00 Å", "delta_e_kj_per_mol": 16.15}
{"conformer": "4", "shape": "C1-Si2-C5-C6 -177°; Si2-C5-C6-O7 -91°; C5-C6-C8-O9 -151°; C6-C8-O10-H22 179°", "delta_e_kj_per_mol": 23.08}